Calculated positions (Å), relaxed molecules. Atoms in the order of the SMILES, hydrogens last

COc1ccc([C@@H]2C(=O)N[C@@H]2C2CC2)cc1

atom	x (Å)	y (Å)	z (Å)
C1	4.634	1.320	0.415
O2	3.916	0.607	-0.573
C3	2.561	0.716	-0.547
C4	1.848	1.471	0.376
C5	0.454	1.512	0.304
C6	-0.239	0.810	-0.673
C7	-1.734	0.792	-0.733
C8	-2.506	1.646	0.291
O9	-2.554	2.814	0.577
N10	-3.147	0.547	0.785
C11	-2.477	-0.429	-0.081
C12	-1.642	-1.444	0.628
C13	-1.262	-2.695	-0.106
C14	-2.269	-2.757	1.008
C15	0.498	0.061	-1.598
C16	1.877	0.009	-1.540
H17	4.450	2.392	0.340
H18	5.682	1.119	0.227
H19	4.371	0.975	1.417
H20	2.351	2.036	1.145
H21	-0.091	2.121	1.013
H22	-2.088	0.982	-1.745
H23	-3.818	0.446	1.527
H24	-3.167	-0.926	-0.768
H25	-0.906	-1.035	1.307
H26	-1.625	-2.811	-1.118
H27	-0.279	-3.099	0.072
H28	-3.304	-2.914	0.738
H29	-1.968	-3.211	1.939
H30	-0.021	-0.489	-2.372
H31	2.450	-0.566	-2.254

Bonds of each atom but hydrogen, with their lengths:
C1: O2 1.414, H17 1.090, H18 1.084, H19 1.092
O2: C1 1.414, C3 1.360
C3: O2 1.360, C4 1.389, C16 1.398
C4: C3 1.389, C5 1.396, H20 1.079
C5: C4 1.396, C6 1.388, H21 1.082
C6: C5 1.388, C7 1.496, C15 1.400
C7: C6 1.496, C8 1.541, C11 1.571, H22 1.089
C8: C7 1.541, O9 1.203, N10 1.365
O9: C8 1.203
N10: C8 1.365, C11 1.467, H23 1.005
C11: C7 1.571, N10 1.467, C12 1.493, H24 1.093
C12: C11 1.493, C13 1.499, C14 1.504, H25 1.082
C13: C12 1.499, C14 1.503, H26 1.081, H27 1.078
C14: C12 1.504, C13 1.503, H28 1.081, H29 1.079
C15: C6 1.400, C16 1.381, H30 1.082
C16: C3 1.398, C15 1.381, H31 1.081

Double bond: C8=O9
Aromatic bonds: C3:C4, C3:C16, C4:C5, C5:C6, C6:C15, C15:C16

Angles: C1–O2–C3 117°, O2–C3–C4 125°, O2–C3–C16 116°, C4–C3–C16 120°, C3–C4–C5 120°, C4–C5–C6 121°, C5–C6–C7 122°, C5–C6–C15 118°, C7–C6–C15 120°, C6–C7–C8 118°, C6–C7–C11 118°, C8–C7–C11 85°, C7–C8–O9 136°, C7–C8–N10 92°, O9–C8–N10 133°, C8–N10–C11 96°, C7–C11–N10 87°, C7–C11–C12 117°, N10–C11–C12 115°, C11–C12–C13 118°, C11–C12–C14 119°, C13–C12–C14 60°, C12–C13–C14 60°, C12–C14–C13 60°, C6–C15–C16 121°, C3–C16–C15 120°

C#CC[C@@H]1C=C1F

atom	x (Å)	y (Å)	z (Å)
C1	2.127	0.565	1.712
C2	1.078	0.112	1.331
C3	-0.183	-0.429	0.827
C4	-0.214	-0.459	-0.692
C5	-0.665	0.794	-1.489
C6	-1.449	-0.223	-1.442
F7	-2.592	-0.766	-1.796
H8	3.047	0.967	2.057
H9	-0.321	-1.440	1.219
H10	-1.013	0.177	1.192
H11	0.566	-1.079	-1.128
H12	-0.376	1.781	-1.792

Bonds of each atom but hydrogen, with their lengths:
C1: C2 1.204, H8 1.062
C2: C1 1.204, C3 1.462
C3: C2 1.462, C4 1.520, H9 1.093, H10 1.091
C4: C3 1.520, C5 1.552, C6 1.464, H11 1.088
C5: C4 1.552, C6 1.285, H12 1.072
C6: C4 1.464, C5 1.285, F7 1.314
F7: C6 1.314

Double bond: C5=C6
Triple bond: C1#C2

Angles: C1–C2–C3 178°, C2–C3–C4 112°, C3–C4–C5 120°, C3–C4–C6 122°, C5–C4–C6 50°, C4–C5–C6 61°, C4–C6–C5 68°, C4–C6–F7 144°, C5–C6–F7 148°